Conformers (computed, gas phase, atoms numbered as in the SMILES, hydrogens last, from a machine-learned potential, ±0.004 eV)

CN1CS[C@@H](S)[C@](Cl)(NC(=O)CC(N)=O)C1

conformer,shape,energy above the lowest (eV)
1,S4-C5-S6-H23 177°; C5-C7-N9-C10 51°; C7-N9-C10-O11 7°; N9-C10-C12-C13 44°; C10-C12-C13-N14 120°; C1 on N2 equatorial; S6 on C5 axial; Cl8 on C7 equatorial; N9 on C7 axial; hydrogen bond N9-H···O15 2.00 Å,0.000
2,S4-C5-S6-H23 -33°; C5-C7-N9-C10 50°; C7-N9-C10-O11 7°; N9-C10-C12-C13 44°; C10-C12-C13-N14 119°; C1 on N2 equatorial; S6 on C5 axial; Cl8 on C7 equatorial; N9 on C7 axial; hydrogen bond N9-H···O15 2.02 Å,0.041
3,S4-C5-S6-H23 -80°; C5-C7-N9-C10 -52°; C7-N9-C10-O11 -8°; N9-C10-C12-C13 -37°; C10-C12-C13-N14 -130°; C1 on N2 axial; S6 on C5 equatorial; Cl8 on C7 axial; N9 on C7 equatorial; hydrogen bond N9-H···O15 1.92 Å,0.077
4,S4-C5-S6-H23 -88°; C5-C7-N9-C10 -178°; C7-N9-C10-O11 10°; N9-C10-C12-C13 43°; C10-C12-C13-N14 125°; C1 on N2 axial; S6 on C5 equatorial; Cl8 on C7 axial; N9 on C7 equatorial; hydrogen bond N9-H···O15 1.97 Å,0.098
5,S4-C5-S6-H23 60°; C5-C7-N9-C10 -53°; C7-N9-C10-O11 -8°; N9-C10-C12-C13 130°; C10-C12-C13-N14 44°; C1 on N2 equatorial; S6 on C5 equatorial; Cl8 on C7 axial; N9 on C7 equatorial; hydrogen bond N14-H···O11 2.02 Å,0.101

CN1CS[C@@]2(S(=O)(=O)c3cccc4c3CCN4)[C@@H]1OCCC[C@@H]2N

conformer,shape,energy above the lowest (eV)
1,S4-C5-S6-O7 -83°; C5-S6-C9-C10 94°; C22-C23-N24-H46 163°,0.000
2,S4-C5-S6-O7 -71°; C5-S6-C9-C10 89°; C22-C23-N24-H46 -72°,0.012
3,S4-C5-S6-O7 -73°; C5-S6-C9-C10 89°; C22-C23-N24-H46 -71°; hydrogen bond N24-H···O7 2.20 Å,0.033
4,S4-C5-S6-O7 155°; C5-S6-C9-C10 90°; C22-C23-N24-H46 64°; hydrogen bond N24-H···O8 2.13 Å,0.061
5,S4-C5-S6-O7 -82°; C5-S6-C9-C10 96°; C22-C23-N24-H46 162°,0.077